## Computed reaction enthalpies from bond strengths (isolated molecules, 298.15 K, bond dissociation enthalpies in kJ/mol, machine-learned potential, ±2 kJ/mol)

CN(CN)c1nncs1 + methane (C) -> Cc1nncs1 + CNCN: ΔH 25 kJ/mol
  broken: C-N in CN(CN)c1nncs1 429, C-H in methane (C) 438
  formed: C-C in Cc1nncs1 450, N-H in CNCN 392